**Heats of reaction, calculated (gas phase, 298.15 K, ±0.7 kcal/mol)**

reaction: reaction enthalpy (kcal/mol); Gibbs energy of reaction (kcal/mol)
O=C(O)CC(=S)OCc1ccc(Cl)cc1 + methane, C → COC(=S)CC(=O)O + Cc1ccc(Cl)cc1: 4.2; 0.6
O=C(O)CC(=S)OCc1ccc(Cl)cc1 + chlorine, ClCl → O=C(O)CC(=S)OCc1ccc(Cl)cc1Cl + hydrogen chloride, Cl: -28.3; -27.3
O=C(O)CC(=S)OCc1ccc(Cl)cc1 + methylamine, CN → CNC(=O)CC(=S)OCc1ccc(Cl)cc1 + water, O: -9.1; -7.8
O=C(O)CC(=S)OCc1ccc(Cl)cc1 + chlorine, ClCl → O=C(O)C(Cl)C(=S)OCc1ccc(Cl)cc1 + hydrogen chloride, Cl: -21.6; -20.8
O=C(O)CCC(=S)OCC1CC1 + methylamine, CN → CNC(=O)CCC(=S)OCC1CC1 + water, O: -8.1; -7.3
O=C(O)CCC(=S)OCC1CC1 + methane, C → CCCC(=S)OCC1CC1 + formic acid, O=CO: 9.6; 6.9
O=C(O)CCC(=S)OCC1CC1 + methanol, CO → COC(=O)CCC(=S)OCC1CC1 + water, O: -6.0; -4.7
O=C(O)CCC(=S)OCC1CC1 → CCC(=S)OCC1CC1 + carbon dioxide, O=C=O: -6.7; -18.1
O=C(O)COC(=S)CS + methylamine, CN → CNC(=O)COC(=S)CS + water, O: -9.6; -8.8
O=C(O)COC(=S)CS → COC(=S)CS + carbon dioxide, O=C=O: -8.7; -19.5
O=C(O)COC(=S)CS + chlorine, ClCl → O=C(O)C(Cl)OC(=S)CS + hydrogen chloride, Cl: -24.0; -23.4
O=C(O)COC(=S)CS + methane, C → CCOC(=S)CS + formic acid, O=CO: 4.6; 2.4